# Enthalpies of isomers, calculated (isolated molecules, 298.15 K)

## C4H5NO3 (±0.18 kcal/mol)

isomer: ΔH relative to the lowest isomer listed (kcal/mol)
O=[N+]([O-])/C=C\[C@@H]1CO1: 1.7
O=[N+]([O-])/C=C/[C@@H]1CO1: 0.0

## C7H12O (±0.18 kcal/mol)

C=CC[C@@H]1CC[C@@H]1O: 1.6
C=CC[C@@H]1CC[C@H]1O: 0.0

## C14H23N3O4SSi (±0.3 kcal/mol)

C[Si](C)(CC(=O)O)[C@@H]1CNCC[C@H](S(=O)(=O)c2ccnnc2)C1: 1.9
C[Si](C)(CC(=O)O)[C@@H]1CNCC[C@@H](S(=O)(=O)c2ccnnc2)C1: 0.0

## C9H11NS (±0.5 kcal/mol)

c1sc(C2CC2)nc1C1CC1: 39.2
C#Cc1nc(C(C)(C)C)cs1: 38.7
C#Cc1csc(C(C)(C)C)n1: 37.9
c1cnc2c(c1)CCCCS2: 3.6
NC[C@@H]1CSc2ccccc21: 0.0